## Computed geometry of CSCP(CSC)[C@@H]1CNCC[C@@H]1N, C9H21N2PS2 (gas phase, Å, at the energy minimum)

35
CSCP(CSC)[C@@H]1CNCC[C@@H]1N
C -3.5743 -0.2815 2.1276
S -3.3995 -1.1349 0.5510
C -1.6108 -1.3832 0.5479
P -0.6771 0.1964 0.2599
C -1.2411 0.5255 -1.4634
S -0.8089 -0.7379 -2.6823
C -1.8473 -0.1730 -4.0415
C 1.0354 -0.5167 0.0439
C 1.4872 -1.2427 1.3260
N 1.7066 -0.3713 2.4716
C 2.6759 0.6739 2.1577
C 2.3280 1.4703 0.9036
C 2.0946 0.5448 -0.2833
N 1.7060 1.3360 -1.4466
H -4.6285 -0.0419 2.2424
H -3.2648 -0.9277 2.9471
H -2.9931 0.6374 2.1378
H -1.3257 -1.8206 1.5044
H -1.4060 -2.1102 -0.2398
H -2.3295 0.5899 -1.4015
H -0.8310 1.4861 -1.7663
H -1.6851 -0.8513 -4.8758
H -1.5714 0.8357 -4.3414
H -2.8963 -0.2009 -3.7549
H 1.0054 -1.2483 -0.7713
H 0.7827 -2.0237 1.6063
H 2.4370 -1.7424 1.1133
H 0.8299 0.0612 2.7389
H 2.7649 1.3342 3.0195
H 3.6462 0.1868 2.0252
H 3.1370 2.1667 0.6653
H 1.4254 2.0616 1.0716
H 3.0298 -0.0114 -0.4550
H 1.5495 0.7340 -2.2475
H 2.4487 1.9790 -1.6902

Rotational constants (GHz): 0.555, 0.382, 0.256